**Geometry and vibrations (computed, isolated molecules, Å, at the energy minimum)**

**CC(C)(C)C[C@@H](C=O)c1cccs1, C11H16OS**

29
CC(C)(C)C[C@@H](C=O)c1cccs1
H 2.4593 -2.5931 3.0570
H -0.1671 0.6583 1.5934
H -0.3382 2.4132 1.5685
H -2.1868 0.5031 0.0899
C -0.0399 -1.0163 -0.9283
H -2.3334 2.2516 -0.0225
C 0.3663 0.4277 -1.2106
C 0.1191 1.5631 1.0592
H -0.3018 2.9156 -2.0794
H 0.1717 0.6061 -2.2703
C 0.4655 -1.9538 -2.0172
C 0.3837 -1.5822 0.3947
C 1.6745 -2.3776 2.3524
H -0.0853 -3.2036 3.2861
C 0.3477 -2.6822 2.4470
C -0.3296 1.5350 -0.4016
H 1.1399 2.9898 -1.0634
O 1.0699 -1.6065 -2.9993
C -0.3900 -2.2305 1.3180
H 0.2361 -3.0198 -1.8368
H -1.1308 -1.1142 -0.9640
H 1.4496 0.5208 -1.0903
H 1.2022 1.6698 1.1328
C -1.8480 1.3801 -0.4635
C 0.0562 2.8649 -1.0502
H -2.1919 1.2901 -1.4960
H -0.3745 3.7012 -0.4979
H -1.4544 -2.3671 1.1932
S 2.0301 -1.5437 0.8995

Vibrational wavenumbers, cm⁻¹: 18, 56, 60, 71, 144, 157, 184, 234, 242, 270, 289, 297, 341, 344, 373, 406, 432, 488, 538, 577, 612, 643, 682, 712, 758, 788, 839, 862, 866, 912, 915, 945, 951, 959, 966, 1017, 1042, 1062, 1064, 1098, 1110, 1178, 1207, 1233, 1252, 1283, 1295, 1302, 1351, 1383, 1396, 1401, 1403, 1418, 1431, 1477, 1484, 1486, 1492, 1494, 1512, 1515, 1525, 1575, 1779, 2927, 3018, 3022, 3024, 3028, 3032, 3075, 3096, 3097, 3100, 3102, 3105, 3120, 3204, 3225, 3256
Zero-point energy: 644 kJ/mol
Entropy at 298.15 K (vibrations below 60 cm^-1 counted as 60): 492.5 J/(mol K)
Rotational constants (GHz): 0.932, 0.539, 0.432

**CC(C)(C)C[C@@H](Cl)C=O, C7H13ClO**

22
CC(C)(C)C[C@@H](Cl)C=O
C 0.1705 -0.2700 -0.6699
C 0.0690 1.0869 1.5449
C -0.1215 -0.0586 -2.1548
H 0.0980 -0.9657 -2.7186
H 1.0090 0.6447 1.8599
C 1.6429 -0.6425 -0.5037
H 0.5104 1.8329 -0.3916
H 1.8733 -1.5285 -1.0960
C -0.1326 1.0621 0.0369
Cl 0.0921 2.7951 2.1069
H -1.1632 1.3631 -0.1762
H -0.5603 -2.2986 -0.7572
H 0.4874 0.7498 -2.5621
H 2.2916 0.1669 -0.8424
H 1.8913 -0.8705 0.5327
O -0.9248 -0.4250 3.1217
H -1.1706 0.1937 -2.3147
H -2.0564 0.9129 2.1210
C -0.7068 -1.4062 -0.1480
H -0.4671 -1.6678 0.8815
C -1.0672 0.4665 2.3261
H -1.7650 -1.1412 -0.1962

Vibrational wavenumbers, cm⁻¹: 17, 86, 100, 164, 230, 243, 259, 285, 301, 328, 336, 360, 396, 409, 474, 548, 738, 792, 856, 937, 952, 957, 963, 996, 1016, 1054, 1098, 1112, 1202, 1219, 1254, 1289, 1296, 1351, 1378, 1404, 1408, 1409, 1435, 1483, 1489, 1494, 1496, 1517, 1518, 1528, 1786, 2944, 3023, 3025, 3027, 3032, 3079, 3099, 3103, 3105, 3108, 3110, 3122, 3140
Zero-point energy: 496 kJ/mol
Entropy at 298.15 K (vibrations below 60 cm^-1 counted as 60): 426.8 J/(mol K)
Rotational constants (GHz): 1.870, 0.867, 0.697

**CC(C)[C@@H](C)C=O, C6H12O**

19
CC(C)[C@@H](C)C=O
H -1.1141 -0.3918 -2.3149
C -0.1314 1.1329 1.3576
C -1.0982 -0.1279 -1.2580
C 1.3577 0.3811 -1.3338
O -1.4638 -1.1413 2.2806
H 1.1764 1.4497 -1.2173
H 1.3842 0.1672 -2.4021
C 0.2677 -0.4379 -0.6544
H -1.3259 0.9351 -1.1795
H 2.3404 0.1565 -0.9190
H -0.0329 1.2019 2.4389
H 0.4875 1.9063 0.9062
H 0.4858 -1.4954 -0.8398
H -1.1734 1.3330 1.1171
H -1.8978 -0.6782 -0.7608
H -0.2952 -2.3583 1.1946
C 0.2830 -0.2468 0.8756
H 1.3088 -0.4582 1.2044
C -0.5589 -1.3278 1.5045

Vibrational wavenumbers, cm⁻¹: 68, 79, 195, 233, 248, 259, 282, 290, 343, 437, 530, 654, 763, 878, 924, 938, 956, 977, 1037, 1052, 1112, 1164, 1202, 1222, 1289, 1340, 1373, 1388, 1408, 1410, 1429, 1436, 1492, 1497, 1499, 1513, 1515, 1520, 1780, 2897, 2995, 3008, 3033, 3036, 3055, 3109, 3110, 3112, 3116, 3133, 3136
Zero-point energy: 445 kJ/mol
Entropy at 298.15 K (vibrations below 60 cm^-1 counted as 60): 378.6 J/(mol K)
Rotational constants (GHz): 4.134, 1.750, 1.579